Enthalpies of isomers (computed, isolated molecules, 298.15 K):

C11H8ClF3O3 (±0.03 eV)

| isomer | ΔH relative to the lowest isomer listed (eV) |
| --- | --- |
| O=C(Cc1ccc(Cl)cc1)OC(=O)CC(F)(F)F | 0.000 |
| O=C(COC(F)(F)F)C(=O)Cc1ccc(Cl)cc1 | 1.048 |
| O=C1OC[C@@H](OC(F)(F)F)[C@@H]1c1ccc(Cl)cc1 | 0.333 |

C11H18FN3O3 (±0.012 eV)

| isomer | ΔH relative to the lowest isomer listed (eV) |
| --- | --- |
| CC(=O)N[C@@H](Oc1cc[nH]n1)[C@@H](O)C(C)(C)CF | 0.000 |
| CC(=O)N[C@@H](Oc1cc[nH]n1)[C@H](O)C(C)(C)CF | 0.085 |

C10H18N2S (±0.01 eV)

| isomer | ΔH relative to the lowest isomer listed (eV) |
| --- | --- |
| C1C[C@@H]2CN[C@H](C[C@H]3CN3)C[C@@H]2S1 | 0.116 |
| C1C[C@@H]2CN[C@@H](C[C@@H]3CN3)C[C@@H]2S1 | 0.000 |
| C1C[C@@H]2CN[C@H](C[C@@H]3CN3)C[C@H]2S1 | 0.172 |
| C1C[C@@H]2CN[C@@H](C[C@H]3CN3)C[C@@H]2S1 | 0.056 |

C4H7NO4 (±0.018 eV)

| isomer | ΔH relative to the lowest isomer listed (eV) |
| --- | --- |
| CNC(C(=O)O)C(=O)O | 0.305 |
| O=NO[C@@H]1C[C@H](O)CO1 | 4.008 |
| NCOC(=O)CC(=O)O | 0.309 |
| O=[N+]([O-])[C@@H]1C[C@H](O)CO1 | 4.120 |
| O=[N+]([O-])O[C@@H]1CCCO1 | 5.145 |
| O=[N+]([O-])[C@@H]1CO[C@@H](O)C1 | 3.950 |
| NCC(C(=O)O)C(=O)O | 0.000 |
| COC(=O)[C@@H](N)C(=O)O | 0.546 |